# Computed enthalpies of isomers (isolated molecules, 298.15 K, machine-learned potential, ±1 kJ/mol)

## C10H17N5O2Si

isomer: relative enthalpy (kJ/mol)
C[Si](C)(C)/C(=N/O)c1ncc(NN)cc1C(N)=O: 0.0
C[Si](C)(C)/C(=N\O)c1ncc(NN)cc1C(N)=O: 3.3

## C6H10O3

CO[C@@H]1C[C@H](C=O)CO1: 0.0
CO[C@@H]1C[C@@H](C=O)CO1: 0.5